**Calculated conformers (isolated molecules, atoms numbered as in the SMILES, hydrogens last, from a machine-learned potential, ±0.004 eV)**

CO[C@H]1C[C@@H](C(C)C)CC[C@@]1(Cl)B(O)OCO:

conformer: shape, relative energy (eV)
1: C1-O2-C3-C4 121°; C4-C5-C6-C7 -180°; C10-C11-B13-O14 161°; C11-B13-O14-H36 -2°; C11-B13-O15-C16 -178°; O2 on C3 equatorial; C6 on C5 equatorial; Cl12 on C11 equatorial; B13 on C11 axial; hydrogen bond O14-H···O2 1.84 Å; hydrogen bond O17-H···O14 2.19 Å, 0.000
2: C1-O2-C3-C4 91°; C4-C5-C6-C7 70°; C10-C11-B13-O14 -89°; C11-B13-O14-H36 -173°; C11-B13-O15-C16 -168°; O2 on C3 equatorial; C6 on C5 equatorial; Cl12 on C11 equatorial; B13 on C11 axial; hydrogen bond O14-H···O17 2.05 Å, 0.392
3: C1-O2-C3-C4 84°; C4-C5-C6-C7 75°; C10-C11-B13-O14 -18°; C11-B13-O14-H36 -167°; C11-B13-O15-C16 -172°; hydrogen bond O14-H···O17 2.06 Å, 0.479
4: C1-O2-C3-C4 109°; C4-C5-C6-C7 -178°; C10-C11-B13-O14 -170°; C11-B13-O14-H36 170°; C11-B13-O15-C16 166°; hydrogen bond O14-H···O17 2.04 Å, 0.497

O=S(=O)(CO)c1cccc(/C=N/O)c1:

1: O1-S2-C4-O5 44°; S2-C4-O5-H17 -55°; O1-S2-C6-C7 154°; C9-C10-C11-N12 1°; C11-N12-O13-H22 180°, 0.000
2: O1-S2-C4-O5 43°; S2-C4-O5-H17 -54°; O1-S2-C6-C7 -25°; C9-C10-C11-N12 -1°; C11-N12-O13-H22 -180°, 0.001
3: O1-S2-C4-O5 175°; S2-C4-O5-H17 -54°; O1-S2-C6-C7 -155°; C9-C10-C11-N12 -176°; C11-N12-O13-H22 -180°, 0.011
4: O1-S2-C4-O5 -44°; S2-C4-O5-H17 53°; O1-S2-C6-C7 -156°; C9-C10-C11-N12 -179°; C11-N12-O13-H22 -180°, 0.012